Bond lengths and angles of C[C@@H]1C[C@@H]2CC[C@]2(OC(F)(F)F)SC[C@@H]1CO, computed (isolated molecules, atoms numbered as in the SMILES, hydrogens last)

bond: length (Å)
C1-C2: 1.528
C2-C3: 1.527
C3-C4: 1.513
C4-C5: 1.548
C5-C6: 1.542
C6-C7: 1.542
C7-O8: 1.451
O8-C9: 1.341
C9-F10: 1.332
C9-F11: 1.328
C9-F12: 1.338
C7-S13: 1.789
S13-C14: 1.831
C14-C15: 1.529
C15-C16: 1.527
C16-O17: 1.417
C15-C2: 1.539
C7-C4: 1.551

angle: value (degrees)
C1-C2-C3: 109.0
C1-C2-C15: 113.1
C3-C2-C15: 112.0
C2-C3-C4: 116.4
C3-C4-C5: 116.2
C3-C4-C7: 119.8
C5-C4-C7: 88.1
C4-C5-C6: 89.7
C5-C6-C7: 88.7
C6-C7-O8: 114.1
C6-C7-S13: 110.0
C6-C7-C4: 89.6
O8-C7-S13: 115.8
O8-C7-C4: 109.4